Calculated bond dissociation enthalpies (isolated molecules, 298.15 K, from a machine-learned potential, ±1.9 kJ/mol):

COCNCC(C)=O

bond	radicals formed	bond dissociation enthalpy (kJ/mol)
N-H	COC[N]CC(C)=O + hydrogen atom, [H]	413.7
C-H	[CH2]C(=O)CNCOC + hydrogen atom, [H]	403.3
C-H	[CH2]OCNCC(C)=O + hydrogen atom, [H]	403.2
C-H	CO[CH]NCC(C)=O + hydrogen atom, [H]	391.0
C-C	COCNC[C]=O + methyl radical, [CH3]	352.6
C-N	[CH2]OC + CC(=O)C[NH]	352.4
C-O	methyl radical, [CH3] + CC(=O)CNC[O]	348.5
C-O	methoxy radical, C[O] + [CH2]NCC(C)=O	344.6
C-N	COC[NH] + [CH2]C(C)=O	330.9
C-H	COCN[CH]C(C)=O + hydrogen atom, [H]	326.1
C-C	[CH2]NCOC + acetyl radical, C[C]=O	325.8

COCNCC(C)C

bond	radicals formed	bond dissociation enthalpy (kJ/mol)
C-H	[CH2]C(C)CNCOC + hydrogen atom, [H]	424.9
C-H	COCNC[C](C)C + hydrogen atom, [H]	406.0
C-H	[CH2]OCNCC(C)C + hydrogen atom, [H]	401.0
N-H	COC[N]CC(C)C + hydrogen atom, [H]	400.7
C-H	CO[CH]NCC(C)C + hydrogen atom, [H]	395.4
C-H	COCN[CH]C(C)C + hydrogen atom, [H]	388.8
C-C	C[CH]CNCOC + methyl radical, [CH3]	370.4
C-N	COC[NH] + [CH2]C(C)C	353.8
C-N	[CH2]OC + CC(C)C[NH]	349.7
C-O	methyl radical, [CH3] + CC(C)CNC[O]	347.9
C-O	methoxy radical, C[O] + [CH2]NCC(C)C	344.3
C-C	[CH2]NCOC + isopropyl radical, C[CH]C	343.0

COCNCC=O

bond	radicals formed	bond dissociation enthalpy (kJ/mol)
N-H	COC[N]CC=O + hydrogen atom, [H]	412.2
C-H	[CH2]OCNCC=O + hydrogen atom, [H]	403.1
C-H	CO[CH]NCC=O + hydrogen atom, [H]	393.9
C-H	COCNC[C]=O + hydrogen atom, [H]	373.2
C-N	[CH2]OC + [NH]CC=O	355.4
C-O	methyl radical, [CH3] + [O]CNCC=O	351.2
C-O	methoxy radical, C[O] + [CH2]NCC=O	347.5
C-C	[CH2]NCOC + formyl radical, [CH]=O	326.5
C-N	COC[NH] + [CH2]C=O	326.2
C-H	COCN[CH]C=O + hydrogen atom, [H]	315.6